**Computed enthalpies of isomers (gas phase, 298.15 K)**

C7H8F2O2 (±2 kJ/mol):

{"isomer": "C=C/C=C(\\CO)C(=O)C(F)F", "enthalpy_above_the_lowest_of_these_kj_per_mol": 58.7}
{"isomer": "C=CCC(=O)CC(=O)C(F)F", "enthalpy_above_the_lowest_of_these_kj_per_mol": 20.6}
{"isomer": "C=C(C)C(=O)CC(=O)C(F)F", "enthalpy_above_the_lowest_of_these_kj_per_mol": 0.0}

C11H22N4O3 (±1.2 kJ/mol):

{"isomer": "NC[C@H]1C[C@@H]2CC[C@@]2(N(NCCO)C(N)=O)CO1", "enthalpy_above_the_lowest_of_these_kj_per_mol": 80.9}
{"isomer": "NC[C@H]1C[C@H]2CC[C@]2(N(NCCO)C(N)=O)CO1", "enthalpy_above_the_lowest_of_these_kj_per_mol": 73.8}
{"isomer": "NC[C@H]1C[C@H]2CC[C@@]2(N(NCCO)C(N)=O)CO1", "enthalpy_above_the_lowest_of_these_kj_per_mol": 14.9}
{"isomer": "NC[C@H]1C[C@@H]2CC[C@]2(N(NCCO)C(N)=O)CO1", "enthalpy_above_the_lowest_of_these_kj_per_mol": 0.0}

C5H12N2O2 (±0.8 kJ/mol):

{"isomer": "CO[C@H]1C[C@H](NN)CO1", "enthalpy_above_the_lowest_of_these_kj_per_mol": 5.3}
{"isomer": "CO[C@H]1C[C@@H](NN)CO1", "enthalpy_above_the_lowest_of_these_kj_per_mol": 0.0}

C5H8O5 (±1.9 kJ/mol):

{"isomer": "O=C(CCO)CC(=O)OO", "enthalpy_above_the_lowest_of_these_kj_per_mol": 288.9}
{"isomer": "CCOC(=O)CC(=O)OO", "enthalpy_above_the_lowest_of_these_kj_per_mol": 243.9}
{"isomer": "COC(=O)COC(=O)CO", "enthalpy_above_the_lowest_of_these_kj_per_mol": 50.1}
{"isomer": "O=CC[C@H](O)[C@@H](O)C(=O)O", "enthalpy_above_the_lowest_of_these_kj_per_mol": 34.0}
{"isomer": "CC(=O)OCOC(=O)CO", "enthalpy_above_the_lowest_of_these_kj_per_mol": 25.7}
{"isomer": "O=C(O)COC(=O)CCO", "enthalpy_above_the_lowest_of_these_kj_per_mol": 0.0}